Conformers, computed (isolated molecules, atoms numbered as in the SMILES, hydrogens last, from a machine-learned potential, ±0.4 kJ/mol):

**CS[C@H]1CC[C@@H](OC(F)(F)F)CC1**

conformer: shape | ΔE (kJ/mol)
1: C1-S2-C3-C4 68°; C5-C6-O7-C8 -102°; C6-O7-C8-F9 178°; S2 on C3 equatorial; O7 on C6 axial | 0.00
2: C1-S2-C3-C4 68°; C5-C6-O7-C8 -66°; C6-O7-C8-F9 80°; S2 on C3 equatorial; O7 on C6 axial | 2.63
3: C1-S2-C3-C4 -64°; C5-C6-O7-C8 -67°; C6-O7-C8-F9 -41°; S2 on C3 equatorial; O7 on C6 axial | 3.30
4: C1-S2-C3-C4 167°; C5-C6-O7-C8 -101°; C6-O7-C8-F9 -63° | 20.59
5: C1-S2-C3-C4 72°; C5-C6-O7-C8 -91°; C6-O7-C8-F9 -64° | 21.84

**CS[C@H]1CC[C@H](OC(F)(F)F)CC1**

1: C1-S2-C3-C4 171°; C5-C6-O7-C8 106°; C6-O7-C8-F9 -57°; S2 on C3 equatorial; O7 on C6 equatorial | 0.00
2: C1-S2-C3-C4 170°; C5-C6-O7-C8 132°; C6-O7-C8-F9 -62°; S2 on C3 axial; O7 on C6 axial | 0.74
3: C1-S2-C3-C4 169°; C5-C6-O7-C8 105°; C6-O7-C8-F9 -178°; S2 on C3 axial; O7 on C6 axial | 0.79
4: C1-S2-C3-C4 70°; C5-C6-O7-C8 68°; C6-O7-C8-F9 163°; S2 on C3 equatorial; O7 on C6 equatorial | 3.28
5: C1-S2-C3-C4 -64°; C5-C6-O7-C8 67°; C6-O7-C8-F9 162°; S2 on C3 equatorial; O7 on C6 equatorial | 6.02